Tautomers (calculated, isolated molecules, 298.15 K, machine-learned potential, ±2 kJ/mol)

tautomer A	tautomer B	ΔH (A to B) (kJ/mol)	ΔG (A to B) (kJ/mol)
CC(C=C(N)O)N(C)C	CC(CC(N)=O)N(C)C	-78	-80
CC(CC(=N)O)N(C)C	CC(CC(N)=O)N(C)C	-54	-55
CC(O)=NCS(=O)(=O)NCF	CC(=O)NCS(=O)(=O)NCF	-62	-63
C=C(O)NCS(=O)(=O)NCF	CC(=O)NCS(=O)(=O)NCF	-109	-109
O=C(O)C1=COCC1=O	O=C(O)c1cocc1O	4	4
CN(C)C1=C(O)CCC(C#N)C1	CN(C)C1CC(C#N)CCC1=O	-16	-15
CN(C)C1CC(C#N)CC=C1O	CN(C)C1CC(C#N)CCC1=O	-26	-27